Bond lengths and angles (calculated, gas phase, atoms numbered as in the SMILES, hydrogens last)

CP(C)(=O)c1cccc([C@@H]2CO2)c1:

bond,length (Å)
C1-P2,1.801
P2-C3,1.801
P2=O4,1.476
P2-C5,1.805
C5:C6,1.395
C6:C7,1.391
C7:C8,1.389
C8:C9,1.394
C9-C10,1.485
C10-C11,1.467
C11-O12,1.428
C9:C13,1.391
C13:C5,1.396
O12-C10,1.427

angle,value (degrees)
C1-P2-C3,104.7
C1-P2-O4,114.2
C1-P2-C5,105.0
C3-P2-O4,114.2
C3-P2-C5,105.3
O4-P2-C5,112.5
P2-C5-C6,117.5
P2-C5-C13,122.6
C6-C5-C13,119.9
C5-C6-C7,119.8
C6-C7-C8,120.1
C7-C8-C9,120.5
C8-C9-C10,119.9
C8-C9-C13,119.4

O=C(c1ccccc1)c1cc2[nH]cnc2cn1:

bond,length (Å)
O1=C2,1.219
C2-C3,1.490
C3:C4,1.397
C4:C5,1.387
C5:C6,1.392
C6:C7,1.390
C7:C8,1.390
C2-C9,1.503
C9:C10,1.390
C10:C11,1.387
C11:N12,1.373
N12:C13,1.372
C13:N14,1.304
N14:C15,1.386
C15:C16,1.395
C16:N17,1.326
C8:C3,1.396
N17:C9,1.351
C15:C11,1.402

angle,value (degrees)
O1-C2-C3,120.4
O1-C2-C9,118.6
C3-C2-C9,121.0
C2-C3-C4,117.2
C2-C3-C8,123.1
C4-C3-C8,119.6
C3-C4-C5,120.3
C4-C5-C6,119.9
C5-C6-C7,120.0
C6-C7-C8,120.2
C7-C8-C3,119.9
C2-C9-C10,117.1
C2-C9-N17,118.1
C10-C9-N17,124.8

CO[C@@]1(F)CCC[C@@H]2[C@@H](C(=O)[C@@H]3CCCCCN3)CCCC[C@H]21:

bond,length (Å)
C1-O2,1.420
O2-C3,1.384
C3-F4,1.403
C3-C5,1.516
C5-C6,1.520
C6-C7,1.523
C7-C8,1.533
C8-C9,1.538
C9-C10,1.519
C10=O11,1.214
C10-C12,1.521
C12-C13,1.530
C13-C14,1.529
C14-C15,1.530
C15-C16,1.529
C16-C17,1.531
C17-N18,1.456
C9-C19,1.545
C19-C20,1.524
C20-C21,1.529
C21-C22,1.529
C22-C23,1.531
C23-C3,1.529
C23-C8,1.540
N18-C12,1.444

angle,value (degrees)
C1-O2-C3,116.0
O2-C3-F4,108.1
O2-C3-C5,114.6
O2-C3-C23,107.2
F4-C3-C5,106.0
F4-C3-C23,108.3
C5-C3-C23,112.4
C3-C5-C6,110.5
C5-C6-C7,110.6
C6-C7-C8,111.8
C7-C8-C9,111.0
C7-C8-C23,109.1
C9-C8-C23,113.4
C8-C9-C10,109.9

CO[C@@]1(F)CCC[C@@H]2[C@H](C(=O)[C@@H]3CCCCCN3)CCCC[C@@H]21:

bond,length (Å)
C1-O2,1.421
O2-C3,1.386
C3-F4,1.404
C3-C5,1.526
C5-C6,1.522
C6-C7,1.537
C7-C8,1.535
C8-C9,1.533
C9-C10,1.523
C10=O11,1.213
C10-C12,1.530
C12-C13,1.529
C13-C14,1.529
C14-C15,1.530
C15-C16,1.529
C16-C17,1.530
C17-N18,1.457
C9-C19,1.541
C19-C20,1.535
C20-C21,1.527
C21-C22,1.529
C22-C23,1.529
C23-C3,1.544
C23-C8,1.535
N18-C12,1.447

angle,value (degrees)
C1-O2-C3,115.3
O2-C3-F4,107.6
O2-C3-C5,113.5
O2-C3-C23,106.2
F4-C3-C5,106.0
F4-C3-C23,109.4
C5-C3-C23,113.9
C3-C5-C6,110.8
C5-C6-C7,110.8
C6-C7-C8,111.2
C7-C8-C9,114.9
C7-C8-C23,112.3
C9-C8-C23,112.2
C8-C9-C10,111.0

O=C[C@@H]1CN[C@@H]2CCCC[C@@H]2C1:

bond,length (Å)
O1=C2,1.208
C2-C3,1.503
C3-C4,1.525
C4-N5,1.460
N5-C6,1.465
C6-C7,1.527
C7-C8,1.525
C8-C9,1.525
C9-C10,1.526
C10-C11,1.529
C11-C12,1.528
C12-C3,1.532
C11-C6,1.539

angle,value (degrees)
O1-C2-C3,124.8
C2-C3-C4,112.9
C2-C3-C12,109.8
C4-C3-C12,110.5
C3-C4-N5,113.4
C4-N5-C6,113.9
N5-C6-C7,110.6
N5-C6-C11,113.3
C7-C6-C11,111.8
C6-C7-C8,111.2
C7-C8-C9,111.1
C8-C9-C10,110.6
C9-C10-C11,112.7
C10-C11-C12,112.7

O=C[C@@H]1CN[C@@H]2CCCC[C@H]2C1:

bond,length (Å)
O1=C2,1.207
C2-C3,1.506
C3-C4,1.539
C4-N5,1.454
N5-C6,1.462
C6-C7,1.519
C7-C8,1.525
C8-C9,1.525
C9-C10,1.525
C10-C11,1.524
C11-C12,1.526
C12-C3,1.524
C11-C6,1.530

angle,value (degrees)
O1-C2-C3,125.5
C2-C3-C4,109.6
C2-C3-C12,113.2
C4-C3-C12,111.0
C3-C4-N5,114.3
C4-N5-C6,112.2
N5-C6-C7,110.1
N5-C6-C11,113.0
C7-C6-C11,111.0
C6-C7-C8,111.3
C7-C8-C9,111.3
C8-C9-C10,110.9
C9-C10-C11,111.3
C10-C11-C12,111.9